## Geometry of CC(C)C(C)(C)[C@@H]1NC[C@@](Sc2nnco2)(S(N)(=O)=O)S1, C11H20N4O3S3, computed (isolated molecules, Å, at the energy minimum)

Rotational constants (GHz): 0.587, 0.149, 0.142

41
C11H20N4O3S3
N -0.3309 -0.7366 -3.9976
C -0.1104 -1.1272 -1.2455
H 1.4553 -0.4639 1.8519
S 1.2426 -2.3127 -1.5438
C -0.9669 1.8682 2.6315
H -0.2948 -1.8611 0.7493
C -0.5184 0.9071 0.4152
C -0.7525 -5.2418 -2.8621
C 1.8873 2.8204 2.8275
C 0.6746 0.0130 2.4464
H 1.1737 3.4588 3.3489
H -1.7630 -2.1156 -0.2093
H 1.7652 4.1413 0.5466
H -0.1356 -0.6979 2.6060
H -2.2770 0.0927 -0.1078
C 0.9136 3.4673 0.6385
H -0.6014 2.0703 3.6371
C 0.1421 1.2699 1.7614
C 1.2957 2.2811 1.5263
N -1.5016 -0.1598 0.4906
O -0.3397 -4.4901 -1.8207
H -1.3522 2.7997 2.2154
H 1.0909 0.2540 3.4222
H 0.6273 3.1729 -0.3705
H 0.0923 4.0396 1.0717
H 2.7657 3.4260 2.6062
N 0.5256 -3.7602 -3.7160
H 0.2139 0.1135 -3.9942
H -1.7929 1.1628 2.7054
C 0.4463 -3.5735 -2.4378
S 0.7463 0.4077 -0.8713
H 2.0893 1.7259 1.0152
H -1.0131 1.7923 0.0206
H 2.1971 2.0299 3.5078
H -1.4193 -6.0605 -2.6646
S -1.2341 -0.9381 -2.6757
O -1.9204 -2.1841 -2.8119
H 0.1687 -1.5743 -4.2805
N -0.2693 -4.8709 -3.9968
C -0.9593 -1.4151 0.0122
O -1.9608 0.2692 -2.4475